Heats of reaction (computed, gas phase, 298.15 K, from a machine-learned potential, ±0.7 kcal/mol):

reaction: type | reaction enthalpy (kcal/mol) | Gibbs energy of reaction (kcal/mol)
CN(C)CC=CC(=O)CC1CC1 + methanol, CO → COC(O)(C=CCN(C)C)CC1CC1: addition of methanol to the carbonyl group | -6.3 | 7.4
CN(C)CC=CC(=O)CC1CC1 + water, O → CN(C)CCC(O)C(=O)CC1CC1: addition of water to the C=C bond | -11.7 | 0.7
CN(C)CC=CC(=O)CC1CC1 + methylamine, CN → CN=C(C=CCN(C)C)CC1CC1 + water, O: imine formation with methylamine | -0.1 | 1.5
CN(C)CC=CC(=O)CC1CC1 + methane, C → CC=CCN(C)C + O=CCC1CC1: exchange of groups with methane | 10.3 | 7.4
CN(C)CC=CC(=O)CC1CC1 + hydrogen, [H][H] → CC(C)CC(=O)C=CCN(C)C: opening of the three-membered ring with hydrogen | -38.5 | -30.5
CN(C)CC=CC(=O)CC1CC1 + hydrogen chloride, Cl → CN(C)CC(Cl)CC(=O)CC1CC1: addition of hydrogen chloride to the C=C bond | -14.5 | -3.7
CN(C)CC=CC(=O)CC1CC1 + water, O → CN(C)CC=CC(O)(O)CC1CC1: hydration of the carbonyl group | -5.7 | 7.4
CN(C)CC=CC(=O)CC1CC1 + hydrogen bromide, Br → CN(C)CC(Br)CC(=O)CC1CC1: addition of hydrogen bromide to the C=C bond | -16.6 | -5.6
CN(C)CC=CC(=O)CC=O + methylamine, CN → CN=CCC(=O)C=CCN(C)C + water, O: imine formation with methylamine | -5.8 | -4.4
CN(C)CC=CC(=O)CC=O + 1,3-butadiene, C=CC=C → CN(C)CC1CC=CCC1C(=O)CC=O: Diels-Alder reaction with 1,3-butadiene | -41.8 | -25.2
CN(C)CC=CC(=O)CC=O + hydrogen bromide, Br → CN(C)CC(Br)CC(=O)CC=O: addition of hydrogen bromide to the C=C bond | -19.0 | -6.6
CN(C)CC=CC(=O)CC=O + water, O → CN(C)CC(O)CC(=O)CC=O: addition of water to the C=C bond | -11.8 | -0.2
CN(C)CC=CC(=O)CC=O + hydroxylamine, NO → CN(C)CC=CC(CC=O)=NO + water, O: oxime formation | -12.6 | -10.7
CN(C)CC=CC(=O)CC=O + hydrogen, [H][H] → CN(C)CC=CC(=O)CCO: hydrogenation of the C=O bond | -20.8 | -11.4
CN(C)CC=CC(=O)CC=O + hydrogen cyanide, C#N → CN(C)CC=CC(O)(C#N)CC=O: addition of hydrogen cyanide to the carbonyl group | -8.2 | 3.7
CN(C)CC=CC(=O)CC=O + chlorine, ClCl → CN(C)CC=CC(=O)C(Cl)C=O + hydrogen chloride, Cl: chlorination of a saturated carbon | -24.9 | -24.1
CN(C)CC=CC(=O)CCN + water, O → CN(C)CC=CC(O)(O)CCN: hydration of the carbonyl group | -5.5 | 6.7
CN(C)CC=CC(=O)CCN + water, O → CN(C)CC(O)CC(=O)CCN: addition of water to the C=C bond | -10.6 | 1.1
CN(C)CC=CC(=O)CCN + hydrogen chloride, Cl → CN(C)CC(Cl)CC(=O)CCN: addition of hydrogen chloride to the C=C bond | -14.3 | -2.4
CN(C)CC=CC(=O)CCN + hydrogen, [H][H] → CN(C)CC=CC(O)CCN: hydrogenation of the C=O bond | -11.7 | -1.7
CN(C)CC=CC(=O)CCN + 1,3-butadiene, C=CC=C → CN(C)CC1CC=CCC1C(=O)CCN: Diels-Alder reaction with 1,3-butadiene | -37.5 | -22.4
CN(C)CC=CC(=O)CCN + bromine, BrBr → CN(C)CC(Br)C(Br)C(=O)CCN: addition of bromine to the C=C bond | -25.1 | -13.1
CN(C)CC=CC(=O)CCN + methane, C → CCCN + CN(C)CC=CC=O: exchange of groups with methane | 9.9 | 7.0
CN(C)CC=CC(=O)CCN + hydrogen cyanide, C#N → CN(C)CC=CC(O)(C#N)CCN: addition of hydrogen cyanide to the carbonyl group | -9.5 | 3.0
CN(C)CC=CC(=O)CCO + hydrogen bromide, Br → CN(C)CC(Br)CC(=O)CCO: addition of hydrogen bromide to the C=C bond | -16.5 | -4.4
CN(C)CC=CC(=O)CCO + methylamine, CN → CN=C(C=CCN(C)C)CCO + water, O: imine formation with methylamine | 0.4 | 1.8
CN(C)CC=CC(=O)CCO + bromine, BrBr → CN(C)CC(Br)C(Br)C(=O)CCO: addition of bromine to the C=C bond | -25.8 | -13.0
CN(C)CC=CC(=O)CCO + hydrogen chloride, Cl → CN(C)CC(Cl)CC(=O)CCO: addition of hydrogen chloride to the C=C bond | -16.7 | -4.4
CN(C)CC=CC(=O)CCO + methane, C → C=CCN(C)C + CC(=O)CCO: exchange of groups with methane | 5.9 | 3.0
CN(C)CC=CC(=O)CCO + methanol, CO → COC(O)(C=CCN(C)C)CCO: addition of methanol to the carbonyl group | -6.4 | 7.0
CN(C)CC=CC(=O)CCO + hydrogen chloride, Cl → CN(C)CCC(Cl)C(=O)CCO: addition of hydrogen chloride to the C=C bond | -12.7 | -0.5
CN(C)CC=CC(=O)CCO + hydrogen, [H][H] → CN(C)CC=CC(O)CCO: hydrogenation of the C=O bond | -10.5 | -1.9
CN(C)CC=CC(=O)CCl + water, O → CN(C)CC(O)CC(=O)CCl: addition of water to the C=C bond | -11.9 | 0.1
CN(C)CC=CC(=O)CCl + chlorine, ClCl → CN(CCl)CC=CC(=O)CCl + hydrogen chloride, Cl: chlorination of a saturated carbon | -33.4 | -32.8
CN(C)CC=CC(=O)CCl + methane, C → C=CCN(C)C + CC(=O)CCl: exchange of groups with methane | 5.3 | 2.5
CN(C)CC=CC(=O)CCl + water, O → CN(C)CC=CC(=O)CO + hydrogen chloride, Cl: exchange of chlorine for hydroxyl | 1.1 | 1.6
CN(C)CC=CC(=O)CCl + hydroxylamine, NO → CN(C)CC=CC(CCl)=NO + water, O: oxime formation | -13.2 | -11.4
CN(C)CC=CC(=O)CCl + water, O → CN(C)CCC(O)C(=O)CCl: addition of water to the C=C bond | -12.1 | 0.7
CN(C)CC=CC(=O)CCl + bromine, BrBr → CN(C)CC(Br)C(Br)C(=O)CCl: addition of bromine to the C=C bond | -27.1 | -14.1
CN(C)CC=CC(=O)CCl + water, O → CN(C)CC=CC(O)(O)CCl: hydration of the carbonyl group | -7.2 | 5.8
CN(C)CC=CC(=O)CO + water, O → CN(C)CCC(O)C(=O)CO: addition of water to the C=C bond | -11.8 | 0.8
CN(C)CC=CC(=O)CO + chlorine, ClCl → CN(C)CC=CC(=O)C(O)Cl + hydrogen chloride, Cl: chlorination of a saturated carbon | -31.9 | -30.7
CN(C)CC=CC(=O)CO + hydrogen bromide, Br → CN(C)CC(Br)CC(=O)CO: addition of hydrogen bromide to the C=C bond | -16.3 | -5.1
CN(C)CC=CC(=O)CO + water, O → CN(C)CC(O)CC(=O)CO: addition of water to the C=C bond | -11.3 | 0.8
CN(C)CC=CC(=O)CO → CN(C)CC=CC(=O)C=O + hydrogen, [H][H]: loss of hydrogen from the alcohol | 23.3 | 15.8
CN(C)CC=CC(=O)CO + hydrogen, [H][H] → CN(C)CCCC(=O)CO: hydrogenation of the C=C bond | -29.7 | -19.9
CN(C)CC=CC(=O)CO + methane, C → CC(=O)C=CCN(C)C + methanol, CO: exchange of groups with methane | 6.6 | 4.2
CN(C)CC=CC(=O)CO + methylamine, CN → CN=C(C=CCN(C)C)CO + water, O: imine formation with methylamine | -1.6 | -0.4
CN(C)CC=CC(=O)C[N+](=O)[O-] + chlorine, ClCl → CN(C)C(Cl)C=CC(=O)C[N+](=O)[O-] + hydrogen chloride, Cl: chlorination of a saturated carbon | -32.7 | -31.7
CN(C)CC=CC(=O)C[N+](=O)[O-] + methylamine, CN → CN=C(C=CCN(C)C)C[N+](=O)[O-] + water, O: imine formation with methylamine | -3.7 | -2.4
CN(C)CC=CC(=O)C[N+](=O)[O-] + hydroxylamine, NO → CN(C)CC=CC(C[N+](=O)[O-])=NO + water, O: oxime formation | -13.9 | -12.0
CN(C)CC=CC(=O)C[N+](=O)[O-] + hydrogen chloride, Cl → CN(C)CC(Cl)CC(=O)C[N+](=O)[O-]: addition of hydrogen chloride to the C=C bond | -16.9 | -4.9
CN(C)CC=CC(=O)C[N+](=O)[O-] + hydrogen, [H][H] → CN(C)CCCC(=O)C[N+](=O)[O-]: hydrogenation of the C=C bond | -29.3 | -19.9
CN(C)CC=CC(=O)C[N+](=O)[O-] + water, O → CN(C)CC(O)CC(=O)C[N+](=O)[O-]: addition of water to the C=C bond | -12.2 | -0.5
CN(C)CC=CC(=O)C[N+](=O)[O-] + bromine, BrBr → CN(C)CC(Br)C(Br)C(=O)C[N+](=O)[O-]: addition of bromine to the C=C bond | -28.2 | -14.9
CN(C)CC=CC(=O)C[N+](=O)[O-] + methanol, CO → COC(O)(C=CCN(C)C)C[N+](=O)[O-]: addition of methanol to the carbonyl group | -11.1 | 2.2
COC(=O)CC(=O)C=CCBr + methylamine, CN → CN=C(C=CCBr)CC(=O)OC + water, O: imine formation with methylamine | -2.5 | -1.4
COC(=O)CC(=O)C=CCBr + methane, C → CCC(=O)OC + O=CC=CCBr: exchange of groups with methane | 6.2 | 3.1
COC(=O)CC(=O)C=CCBr + water, O → COC(=O)CC(=O)C(O)CCBr: addition of water to the C=C bond | -11.4 | 0.9
COC(=O)CC(=O)C=CCBr + hydroxylamine, NO → COC(=O)CC(C=CCBr)=NO + water, O: oxime formation | -13.1 | -11.3
COC(=O)CC(=O)C=CCBr + methanol, CO → COC(=O)CC(O)(C=CCBr)OC: addition of methanol to the carbonyl group | -11.9 | 1.5
COC(=O)CC(=O)C=CCBr + water, O → COC(=O)CC(=O)CC(O)CBr: addition of water to the C=C bond | -11.8 | -0.3
COC(=O)CC(=O)C=CCBr + methane, C → C=CCBr + COC(=O)CC(C)=O: exchange of groups with methane | 5.2 | 2.1
COC(=O)CC(=O)C=CCBr + hydrogen bromide, Br → COC(=O)CC(=O)CC(Br)CBr: addition of hydrogen bromide to the C=C bond | -16.0 | -4.6